A distorted molecule: computed positions (pm) and forces (nN, ±0.014); atoms in the order of the SMILES, hydrogens last

**CP(C)/C=N/CC1CCC1**

Energy above the relaxed shape: 257 zJ

C1: at (-21.7, 35.4, -321.0); force (3.283, -3.327, -3.199)
P2: at (-113.5, -124.1, -282.5); force (0.246, 2.240, -3.186)
C3: at (-284.6, -61.8, -263.3); force (3.293, 9.255, -6.800)
C4: at (-72.5, -136.2, -114.3); force (0.392, -0.537, 3.644)
N5: at (29.8, -80.9, -61.1); force (-0.288, -0.629, 0.315)
C6: at (55.8, -107.6, 79.7); force (-5.628, -3.426, -0.242)
C7: at (55.2, 13.1, 159.4); force (-3.828, 4.572, 3.015)
C8: at (104.0, 6.3, 310.9); force (-5.444, 3.918, -1.823)
C9: at (159.4, 147.5, 292.9); force (4.575, -0.757, -2.178)
C10: at (158.7, 125.4, 136.7); force (0.830, -0.786, -0.399)
H11: at (93.6, 7.3, -320.2); force (-3.836, 1.165, -0.083)
H12: at (-49.1, 72.2, -422.9); force (0.446, -0.776, 1.109)
H13: at (-39.0, 112.9, -252.9); force (-0.446, 1.501, 2.032)
H14: at (-340.6, -130.0, -222.4); force (-5.316, -5.615, 3.633)
H15: at (-326.6, -31.0, -369.0); force (1.226, -1.927, 2.704)
H16: at (-292.7, 40.3, -216.5); force (0.481, -1.947, 0.488)
H17: at (-141.6, -202.0, -55.0); force (0.819, 0.476, -0.202)
H18: at (151.1, -144.8, 91.8); force (3.402, -2.299, -0.273)
H19: at (-25.1, -188.9, 125.4); force (3.028, 2.848, -1.601)
H20: at (-50.0, 60.3, 158.6); force (2.200, -0.964, 0.065)
H21: at (23.2, 0.0, 385.1); force (0.615, -0.552, -0.314)
H22: at (171.5, -68.1, 318.9); force (3.889, -3.669, 0.994)
H23: at (94.7, 223.6, 323.3); force (-1.923, 1.609, 0.681)
H24: at (261.4, 172.0, 332.1); force (-1.400, -0.561, -0.085)
H25: at (251.8, 71.7, 104.4); force (-0.758, 1.229, 0.494)
H26: at (137.2, 207.4, 63.8); force (0.146, -1.040, 1.209)

Bond to hydrogen, length, relaxed length, force on H away from its neighbour:
C1–H11 118.7 108.7 -4.003
C1–H12 111.8 108.9 -1.376
C1–H13 104.6 109.0 2.509
C3–H14 97.3 109.0 8.526
C3–H15 117.8 108.9 -3.366
C3–H16 112.6 109.0 -1.597
C4–H17 112.3 110.0 -0.889
C6–H18 103.0 109.2 3.945
C6–H19 123.5 110.0 -4.452
C7–H20 115.3 109.2 -2.402
C8–H21 109.9 108.8 -0.633
C8–H22 100.8 109.1 5.393
C9–H23 104.4 108.9 2.563
C9–H24 112.0 108.7 -1.428
C10–H25 112.2 109.0 -1.359
C10–H26 111.8 108.7 -1.579